Enthalpies of isomers (calculated, isolated molecules, 298.15 K)

C6H9NO5 (±0.01 eV)

isomer                                enthalpy above the lowest of these (eV)
O=C1OC[C@@H]([N+](=O)[O-])[C@@H]1CCO  0.000
O=C1OC[C@@H]([N+](=O)[O-])[C@H]1CCO   0.054

C5H4ClF3O2 (±0.009 eV)

isomer                           enthalpy above the lowest of these (eV)
O=C1O[C@@H](C(F)(F)F)C[C@@H]1Cl  0.000
O=C1O[C@@H](C(F)(F)F)C[C@H]1Cl   0.048

C14H24FN3S2 (±0.013 eV)

isomer                                                    enthalpy above the lowest of these (eV)
F[C@@H]1CCN[C@@H](/N=C/[C@H]2CSSC[C@@H]3CCNC[C@@H]32)C1   0.000
F[C@@H]1CCN[C@@H](/N=C/[C@@H]2CSSC[C@H]3CCNC[C@H]32)C1    0.131
F[C@@H]1CCN[C@@H](/N=C\[C@@H]2CSSC[C@H]3CCNC[C@H]32)C1    0.219
F[C@@H]1CCN[C@@H](/N=C\[C@@H]2CSSC[C@@H]3CCNC[C@@H]32)C1  0.412

C11H11FO2 (±0.01 eV)

isomer                           enthalpy above the lowest of these (eV)
C[C@@H](O)/C=C\C(=O)c1ccc(F)cc1  0.000
C[C@@H](O)/C=C/C(=O)c1ccc(F)cc1  0.010

C6H11NOSi (±0.008 eV)

isomer                   enthalpy above the lowest of these (eV)
C=C(/C=C/[SiH3])NC(C)=O  0.000
C=C(/C=C\[SiH3])NC(C)=O  0.146

C11H19NO (±0.01 eV)

isomer                               enthalpy above the lowest of these (eV)
C=C(OCC)[C@@H]1CC[C@@H]2NCC[C@@H]21  0.000
C=C(OCC)[C@@H]1CC[C@H]2NCC[C@H]21    0.000
C=C(OCC)[C@@H]1CC[C@@H]2NCC[C@H]21   0.457
C=C(OCC)[C@@H]1CC[C@H]2NCC[C@@H]21   0.507

C14H22N4O2S (±0.013 eV)

isomer                                            enthalpy above the lowest of these (eV)
CNc1cccnc1S(=O)(=O)N[C@@H]1CNC[C@H]2CCC[C@H]21    0.000
CNc1cccnc1S(=O)(=O)N[C@@H]1CNC[C@@H]2CCC[C@H]21   0.001
CNc1cccnc1S(=O)(=O)N[C@@H]1CNC[C@@H]2CCC[C@@H]21  0.003
CNc1cccnc1S(=O)(=O)N[C@@H]1CNC[C@H]2CCC[C@@H]21   0.016

C7H11NO2S (±0.02 eV)

isomer                     enthalpy above the lowest of these (eV)
C=C[C@@H](CC(=O)O)S/C=C\N  0.000
C=C[C@@H](NC(C)=O)S/C=C\O  0.270
C=C[C@@H](OC(C)=O)S/C=C\N  0.375
C=C[C@@H](S/C=C\CO)C(N)=O  0.526